## Reaction thermochemistry (calculated, gas phase, 298.15 K, from a machine-learned potential, ±0.7 kcal/mol)

reaction: type; ΔH (kcal/mol); ΔG (kcal/mol); log10 K
FC(F)(F)c1ncccc1Cl + methane (C) ⇌ Cc1ncccc1Cl + fluoroform (FC(F)F): exchange of groups with methane; -2.2; -4.2; 3.1
FC(F)(F)c1ncccc1Cl + nitric acid (O[N+](=O)[O-]) ⇌ O=[N+]([O-])c1cnc(C(F)(F)F)c(Cl)c1 + water (O): nitration of the aromatic ring with nitric acid; -25.1; -23.8; 17.4
FC(F)(F)c1ncccc1Cl + nitric acid (O[N+](=O)[O-]) ⇌ O=[N+]([O-])c1ccnc(C(F)(F)F)c1Cl + water (O): nitration of the aromatic ring with nitric acid; -19.8; -18.5; 13.6
FC(F)(F)c1ncccc1Cl + chlorine (ClCl) ⇌ FC(F)(F)c1nccc(Cl)c1Cl + hydrogen chloride (Cl): chlorination of the aromatic ring; -26.5; -25.9; 19.0
2-fluoromethylpyridine (FCc1ccccn1) + chlorine (ClCl) ⇌ FC(Cl)c1ccccn1 + hydrogen chloride (Cl): chlorination of a saturated carbon; -29.4; -28.7; 21.0
2-fluoromethylpyridine (FCc1ccccn1) + nitric acid (O[N+](=O)[O-]) ⇌ O=[N+]([O-])c1cccnc1CF + water (O): nitration of the aromatic ring with nitric acid; -23.7; -22.0; 16.1
2-fluoromethylpyridine (FCc1ccccn1) + chlorine (ClCl) ⇌ FCc1ncccc1Cl + hydrogen chloride (Cl): chlorination of the aromatic ring; -26.2; -25.5; 18.7